# Calculated proton affinities (gas phase, 298.15 K, ±0.02 eV)

## O=C(O)c1ccnc(Br)n1

ion formed: atom; proton affinity (eV)
- O=C(O)c1ccnc(Br)[nH+]1: N; 8.965
- O=C(O)c1cc[nH+]c(Br)n1: N; 8.805
- OC(=[OH+])c1ccnc(Br)n1: O; 8.286

## O=C(O)c1ccnc(CO)n1

- O=C(O)c1ccnc(CO)[nH+]1: N; 9.411
- O=C(O)c1cc[nH+]c(CO)n1: N; 9.285
- OCc1nccc(C(O)=[OH+])n1: O; 8.467

## O=C(O)c1ccnc(F)n1

- O=C(O)c1ccnc(F)[nH+]1: N; 8.730
- O=C(O)c1cc[nH+]c(F)n1: N; 8.563
- OC(=[OH+])c1ccnc(F)n1: O; 8.206
- O=C([OH2+])c1ccnc(F)n1: O; 7.410

## O=C(O)c1ccnc(O)n1

- O=C(O)c1ccnc(O)[nH+]1: N; 9.174
- O=C(O)c1cc[nH+]c(O)n1: N; 9.011
- OC(=[OH+])c1ccnc(O)n1: O; 8.458
- O=C(O)c1ccnc([OH2+])n1: O; 7.313

## O=C(O)c1ccnc(S)n1

- O=C(O)c1ccnc(S)[nH+]1: N; 9.153
- O=C(O)c1cc[nH+]c(S)n1: N; 8.978
- OC(=[OH+])c1ccnc(S)n1: O; 8.441
- O=C(O)c1ccnc([SH2+])n1: S; 7.708

## O=C(O)c1nccc(-c2ccccc2)n1

- O=C(O)c1nc(-c2ccccc2)cc[nH+]1: N; 9.574
- O=C(O)c1nccc(-c2ccccc2)[nH+]1: N; 9.530
- OC(=[OH+])c1nccc(-c2ccccc2)n1: O; 9.003